Distorted molecules: calculated positions (Å), relaxed positions (Å), forces (eV/Å, ±0.009) and work on the way back, half of force times distance (eV); atoms in the order of the SMILES, hydrogens last

CC(C)[C@H](O)C(=O)CC#N:

{"atoms": ["C", "C", "C", "C", "O", "C", "O", "C", "C", "N", "H", "H", "H", "H", "H", "H", "H", "H", "H", "H", "H"],
 "positions": [[-0.995, 1.76, 1.435], [-0.683, 0.705, 0.381], [-0.79, 1.286, -1.024], [0.712, 0.121, 0.641], [1.688, 1.125, 0.601], [1.069, -0.972, -0.347], [2.273, -0.887, -1.147], [0.106, -2.146, -0.452], [0.689, -3.288, -1.146], [1.136, -4.205, -1.686], [-2.003, 2.149, 1.299], [-0.292, 2.587, 1.356], [-0.922, 1.347, 2.441], [-1.403, -0.112, 0.491], [-1.78, 1.708, -1.185], [-0.615, 0.539, -1.8], [-0.055, 2.081, -1.153], [0.706, -0.347, 1.635], [2.363, 0.826, -0.023], [-0.782, -1.812, -0.991], [-0.223, -2.447, 0.543]],
 "relaxed_positions": [[-0.995, 1.76, 1.435], [-0.683, 0.705, 0.381], [-0.79, 1.286, -1.024], [0.712, 0.121, 0.641], [1.688, 1.125, 0.601], [1.069, -0.972, -0.347], [2.073, -0.901, -1.015], [0.106, -2.146, -0.452], [0.689, -3.288, -1.146], [1.136, -4.205, -1.686], [-2.003, 2.149, 1.299], [-0.292, 2.587, 1.356], [-0.922, 1.347, 2.441], [-1.403, -0.112, 0.491], [-1.78, 1.708, -1.185], [-0.615, 0.539, -1.8], [-0.055, 2.081, -1.153], [0.706, -0.347, 1.635], [2.363, 0.826, -0.023], [-0.782, -1.812, -0.991], [-0.223, -2.447, 0.543]],
 "forces": [[0.045, 0.005, 0.032], [-0.131, 0.009, -0.11], [0.028, 0.015, 0.002], [0.722, -0.128, -0.595], [-0.046, 0.106, 0.096], [5.97, 0.3, -3.994], [-7.362, -0.431, 4.939], [0.714, 0.283, -0.296], [0.028, -0.044, -0.048], [-0.029, -0.018, 0.01], [0.022, -0.025, -0.023], [-0.004, -0.011, 0.0], [-0.007, -0.001, 0.016], [-0.005, -0.004, 0.005], [-0.016, 0.002, 0.012], [0.011, 0.001, 0.005], [-0.009, -0.024, -0.001], [0.007, -0.074, -0.015], [0.024, -0.061, -0.055], [-0.012, 0.047, -0.023], [0.049, 0.053, 0.046]],
 "work": [[0.0], [0.0], [0.0], [0.0], [0.0], [0.0], [1.065], [0.0], [0.0], [0.0], [0.0], [0.0], [0.0], [0.0], [0.0], [0.0], [0.0], [0.0], [0.0], [0.0], [0.0]]}

Sum of the work: 1.065 eV. Energy above the relaxed shape: 1.401 eV

N=C(CO)CC1CCC1:

{"atoms": ["N", "C", "C", "O", "C", "C", "C", "C", "C", "H", "H", "H", "H", "H", "H", "H", "H", "H", "H", "H", "H", "H"],
 "positions": [[-0.869, 1.044, -1.766], [-0.443, -0.143, -1.6], [-0.197, -0.954, -2.848], [-0.517, -0.247, -4.011], [-0.157, -0.827, -0.29], [-0.299, 0.044, 0.937], [0.731, 1.173, 1.184], [0.683, 0.826, 2.687], [0.051, -0.591, 2.35], [-1.003, 1.526, -0.882], [-0.789, -1.874, -2.787], [0.857, -1.253, -2.86], [-0.809, 0.624, -3.704], [-0.817, -1.697, -0.213], [0.86, -1.23, -0.333], [-1.315, 0.442, 1.009], [1.695, 0.909, 0.746], [0.474, 2.187, 0.884], [1.615, 0.852, 3.245], [-0.06, 1.428, 3.209], [0.912, -1.286, 2.169], [-0.666, -0.988, 2.925]],
 "relaxed_positions": [[-0.869, 1.044, -1.766], [-0.443, -0.143, -1.6], [-0.197, -0.954, -2.848], [-0.517, -0.247, -4.011], [-0.157, -0.827, -0.29], [-0.299, 0.044, 0.937], [0.731, 1.173, 1.184], [0.683, 0.826, 2.687], [0.113, -0.556, 2.3], [-1.003, 1.526, -0.882], [-0.789, -1.874, -2.787], [0.857, -1.253, -2.86], [-0.809, 0.624, -3.704], [-0.817, -1.697, -0.213], [0.86, -1.23, -0.333], [-1.315, 0.442, 1.009], [1.695, 0.909, 0.746], [0.474, 2.187, 0.884], [1.615, 0.852, 3.245], [-0.06, 1.428, 3.209], [0.912, -1.286, 2.169], [-0.666, -0.988, 2.925]],
 "forces": [[0.013, -0.031, 0.012], [-0.002, 0.039, -0.046], [0.014, 0.012, 0.032], [0.001, -0.008, -0.012], [-0.004, -0.059, 0.053], [-0.385, -0.274, 0.65], [-0.069, -0.528, 0.28], [-0.6, -0.456, 0.206], [4.51, 2.315, -3.529], [-0.005, 0.003, -0.003], [-0.001, -0.003, -0.001], [-0.015, 0.001, -0.003], [-0.002, 0.007, 0.004], [0.012, 0.016, 0.001], [0.006, -0.009, 0.0], [-0.009, 0.071, -0.117], [-0.007, 0.012, 0.001], [-0.022, -0.041, 0.029], [-0.014, -0.067, 0.01], [0.063, 0.123, -0.004], [-0.878, 0.259, 0.38], [-2.602, -1.384, 2.055]],
 "work": [[0.0], [0.0], [0.0], [0.0], [0.0], [0.0], [0.0], [0.0], [0.269], [0.0], [0.0], [0.0], [0.0], [0.0], [0.0], [0.0], [0.0], [0.0], [0.0], [0.0], [0.0], [0.0]]}

Sum of the work: 0.269 eV. Energy above the relaxed shape: 0.255 eV